Bond lengths and angles of O=[N+]([O-])c1cc(B(O)O)cc(C(F)F)c1, computed (isolated molecules, atoms numbered as in the SMILES, hydrogens last):

bond     length (Å)
O1=N2    1.222
N2-O3    1.220
N2-C4    1.470
C4:C5    1.385
C5:C6    1.396
C6-B7    1.570
B7-O8    1.362
B7-O9    1.358
C6:C10   1.399
C10:C11  1.391
C11-C12  1.503
C12-F13  1.356
C12-F14  1.355
C11:C15  1.389
C15:C4   1.385

angle       value (degrees)
O1-N2-O3    125.0
O1-N2-C4    117.5
O3-N2-C4    117.6
N2-C4-C5    118.8
N2-C4-C15   118.6
C5-C4-C15   122.6
C4-C5-C6    119.6
C5-C6-B7    122.3
C5-C6-C10   118.2
B7-C6-C10   119.5
C6-B7-O8    124.2
C6-B7-O9    117.2
O8-B7-O9    118.6
C6-C10-C11  121.4